Vibrations (computed, gas phase, harmonic):

O=C[C@@H]1C[C@@H]2CCC[C@H](F)[C@@H]21, C9H13FO

Frequencies (harmonic, cm-1): 82, 97, 150, 178, 231, 284, 294, 366, 377, 406, 447, 560, 609, 654, 718, 763, 802, 836, 891, 906, 926, 957, 972, 1006, 1028, 1059, 1063, 1071, 1103, 1120, 1144, 1158, 1196, 1223, 1233, 1253, 1267, 1277, 1305, 1343, 1347, 1353, 1377, 1378, 1395, 1404, 1419, 1424, 1485, 1499, 1503, 1515, 1763, 2960, 3020, 3035, 3046, 3053, 3057, 3065, 3074, 3082, 3090, 3095, 3104, 3137
Zero-point energy: 130.1 kcal/mol
Entropy at 298.15 K (vibrations below 60 cm^-1 counted as 60): 401.3 J/(mol K)
Rotational constants (GHz): 1.344, 1.145, 0.936

O=C[C@@H]1C[C@H]2CCC[C@@H](F)[C@@H]21, C9H13FO

Frequencies (harmonic, cm-1): 72, 95, 162, 177, 231, 249, 303, 342, 398, 432, 438, 515, 539, 613, 708, 802, 808, 854, 882, 888, 945, 975, 992, 1000, 1029, 1034, 1073, 1080, 1120, 1135, 1150, 1172, 1188, 1212, 1232, 1253, 1260, 1282, 1309, 1328, 1339, 1352, 1374, 1376, 1386, 1418, 1425, 1438, 1485, 1494, 1497, 1507, 1769, 2929, 3023, 3029, 3033, 3038, 3039, 3055, 3070, 3084, 3085, 3090, 3099, 3145
Zero-point energy: 129.9 kcal/mol
Entropy at 298.15 K (vibrations below 60 cm^-1 counted as 60): 404.8 J/(mol K)
Rotational constants (GHz): 1.509, 0.969, 0.717

O/N=C/O/N=C/[C@@H]1CCCSC1, C7H12N2O2S

Frequencies (harmonic, cm-1): 29, 60, 62, 92, 154, 179, 199, 222, 273, 302, 334, 345, 353, 376, 420, 462, 538, 564, 689, 701, 794, 830, 842, 868, 927, 939, 949, 958, 972, 1019, 1048, 1069, 1094, 1109, 1144, 1212, 1216, 1248, 1262, 1278, 1294, 1314, 1329, 1364, 1374, 1388, 1396, 1434, 1468, 1471, 1485, 1498, 1684, 1725, 3014, 3023, 3033, 3037, 3054, 3071, 3084, 3110, 3118, 3120, 3189, 3858
Zero-point energy: 121.6 kcal/mol
Entropy at 298.15 K (vibrations below 60 cm^-1 counted as 60): 471.6 J/(mol K)
Rotational constants (GHz): 2.329, 0.266, 0.248